## Conformers, computed (gas phase, atoms numbered as in the SMILES, hydrogens last, machine-learned potential, ±0.1 kcal/mol)

### CC(=O)c1cc(C(C)C)nnc1C(F)(F)F

conformer,shape,ΔE (kcal/mol)
1,C1-C2-C4-C5 132°; C5-C6-C7-C8 60°; N11-C12-C13-F14 139°,0.00
2,C1-C2-C4-C5 131°; C5-C6-C7-C8 86°; N11-C12-C13-F14 -101°,0.13
3,C1-C2-C4-C5 -69°; C5-C6-C7-C8 -116°; N11-C12-C13-F14 -96°,0.66
4,C1-C2-C4-C5 68°; C5-C6-C7-C8 59°; N11-C12-C13-F14 -25°,0.80

### CC(=O)c1cc(C(F)(F)F)n(CS/C=C/c2ccccc2)n1

conformer,shape,ΔE (kcal/mol)
1,C1-C2-C4-C5 -174°; C5-C6-C7-F8 122°; C6-N11-C12-S13 87°; N11-C12-S13-C14 64°; C12-S13-C14-C15 -136°,0.00
2,C1-C2-C4-C5 175°; C5-C6-C7-F8 -2°; C6-N11-C12-S13 -88°; N11-C12-S13-C14 -65°; C12-S13-C14-C15 141°,0.08
3,C1-C2-C4-C5 -180°; C5-C6-C7-F8 -117°; C6-N11-C12-S13 88°; N11-C12-S13-C14 76°; C12-S13-C14-C15 153°,0.61
4,C1-C2-C4-C5 -177°; C5-C6-C7-F8 124°; C6-N11-C12-S13 90°; N11-C12-S13-C14 76°; C12-S13-C14-C15 146°,0.62
5,C1-C2-C4-C5 -180°; C5-C6-C7-F8 122°; C6-N11-C12-S13 112°; N11-C12-S13-C14 -64°; C12-S13-C14-C15 126°,1.46

### CC(=O)c1cc(C(F)(F)F)n(CS/C=C\c2ccccc2)n1

conformer,shape,ΔE (kcal/mol)
1,C1-C2-C4-C5 179°; C5-C6-C7-F8 1°; C6-N11-C12-S13 -77°; N11-C12-S13-C14 -66°; C12-S13-C14-C15 91°,0.00
2,C1-C2-C4-C5 176°; C5-C6-C7-F8 124°; C6-N11-C12-S13 111°; N11-C12-S13-C14 -67°; C12-S13-C14-C15 95°,0.41
3,C1-C2-C4-C5 -178°; C5-C6-C7-F8 124°; C6-N11-C12-S13 85°; N11-C12-S13-C14 72°; C12-S13-C14-C15 -164°,0.55
4,C1-C2-C4-C5 -178°; C5-C6-C7-F8 123°; C6-N11-C12-S13 87°; N11-C12-S13-C14 74°; C12-S13-C14-C15 -171°,0.59

### CC(=O)c1cc(C(F)F)cnc1CCn1cncn1

conformer,shape,ΔE (kcal/mol)
1,C1-C2-C4-C5 39°; C5-C6-C7-F8 -41°; N11-C12-C13-C14 -62°; C12-C13-C14-N15 -55°; C13-C14-N15-C16 114°,0.00
2,C1-C2-C4-C5 24°; C5-C6-C7-F8 146°; N11-C12-C13-C14 -25°; C12-C13-C14-N15 -63°; C13-C14-N15-C16 114°,0.46
3,C1-C2-C4-C5 -21°; C5-C6-C7-F8 -144°; N11-C12-C13-C14 88°; C12-C13-C14-N15 66°; C13-C14-N15-C16 88°,0.57
4,C1-C2-C4-C5 6°; C5-C6-C7-F8 -141°; N11-C12-C13-C14 100°; C12-C13-C14-N15 -51°; C13-C14-N15-C16 -86°,0.69
5,C1-C2-C4-C5 -24°; C5-C6-C7-F8 29°; N11-C12-C13-C14 -91°; C12-C13-C14-N15 -176°; C13-C14-N15-C16 99°,1.12

### CC(=O)c1cc(C(N)=O)cs1

conformer,shape,ΔE (kcal/mol)
1,C1-C2-C4-C5 1°; C5-C6-C7-N8 168°; C6-C7-N8-H16 -172°,0.00
2,C1-C2-C4-C5 0°; C5-C6-C7-N8 -9°; C6-C7-N8-H16 -20°,0.49
3,C1-C2-C4-C5 180°; C5-C6-C7-N8 164°; C6-C7-N8-H16 -24°,1.93

### CC(=O)c1cc([C@@H](O)C(F)(F)F)c(NO)cn1

conformer,shape,ΔE (kcal/mol)
1,C1-C2-C4-C5 -180°; C5-C6-C7-O8 143°; C6-C7-O8-H23 -178°; C6-C7-C9-F10 -178°; C6-C13-N14-O15 158°; hydrogen bond N14-H···O8 2.01 Å,0.00
2,C1-C2-C4-C5 -179°; C5-C6-C7-O8 -28°; C6-C7-O8-H23 -177°; C6-C7-C9-F10 64°; C6-C13-N14-O15 177°,0.89
3,C1-C2-C4-C5 179°; C5-C6-C7-O8 145°; C6-C7-O8-H23 -175°; C6-C7-C9-F10 62°; C6-C13-N14-O15 -148°; hydrogen bond N14-H···O8 2.16 Å,1.17
4,C1-C2-C4-C5 -179°; C5-C6-C7-O8 -26°; C6-C7-O8-H23 -57°; C6-C7-C9-F10 177°; C6-C13-N14-O15 177°,1.64
5,C1-C2-C4-C5 179°; C5-C6-C7-O8 116°; C6-C7-O8-H23 46°; C6-C7-C9-F10 -76°; C6-C13-N14-O15 52°; hydrogen bond O8-H···O15 1.87 Å,2.41